Conformers of COC(=O)[C@H]1CN[C@@H](Br)C[C@H]1CNB(O)O (calculated, isolated molecules, atoms numbered as in the SMILES, hydrogens last, ±0.1 kcal/mol)

| conformer | shape | energy above the lowest (kcal/mol) |
| --- | --- | --- |
| 1 | C1-O2-C3-O4 1°; O2-C3-C5-C6 -111°; C10-C11-C12-N13 -173°; C11-C12-N13-B14 -96°; C12-N13-B14-O15 -4°; C3 on C5 axial; Br9 on C8 equatorial; C12 on C11 equatorial | 0.00 |
| 2 | C1-O2-C3-O4 2°; O2-C3-C5-C6 57°; C10-C11-C12-N13 -70°; C11-C12-N13-B14 106°; C12-N13-B14-O15 -180°; C3 on C5 axial; Br9 on C8 equatorial; C12 on C11 equatorial | 0.46 |
| 3 | C1-O2-C3-O4 -6°; O2-C3-C5-C6 158°; C10-C11-C12-N13 -163°; C11-C12-N13-B14 77°; C12-N13-B14-O15 3°; C3 on C5 equatorial; Br9 on C8 axial; C12 on C11 axial | 1.18 |
| 4 | C1-O2-C3-O4 -2°; O2-C3-C5-C6 -119°; C10-C11-C12-N13 -67°; C11-C12-N13-B14 -82°; C12-N13-B14-O15 180°; C3 on C5 axial; Br9 on C8 equatorial; C12 on C11 equatorial | 1.26 |